# Conformers (calculated, isolated molecules, atoms numbered as in the SMILES, hydrogens last, from a machine-learned potential, ±0.4 kJ/mol)

## CNS(=O)(=O)CC(C)=O

| conformer | shape | relative energy (kJ/mol) |
| --- | --- | --- |
| 1 | C1-N2-S3-O4 -48°; N2-S3-C6-C7 64°; S3-C6-C7-C8 101° | 0.00 |
| 2 | C1-N2-S3-O4 148°; N2-S3-C6-C7 68°; S3-C6-C7-C8 91° | 8.84 |
| 3 | C1-N2-S3-O4 -32°; N2-S3-C6-C7 45°; S3-C6-C7-C8 72° | 9.79 |
| 4 | C1-N2-S3-O4 61°; N2-S3-C6-C7 72°; S3-C6-C7-C8 107°; hydrogen bond N2-H···O9 2.22 Å | 12.03 |

18
CNS(=O)(=O)CC(C)=O conformer 1, 0.00 kJ/mol
C 0.816 2.015 1.468
N 1.286 1.260 0.309
S 1.265 -0.359 0.374
O 1.858 -0.754 1.608
O 1.751 -0.828 -0.884
C -0.455 -0.843 0.456
C -1.152 -0.425 -0.826
C -1.377 -1.489 -1.855
O -1.460 0.737 -0.986
H 1.266 1.591 2.360
H -0.271 2.006 1.558
H 1.154 3.042 1.362
H 0.933 1.588 -0.580
H -0.446 -1.920 0.609
H -0.900 -0.343 1.314
H -1.834 -1.062 -2.742
H -2.016 -2.270 -1.443
H -0.417 -1.944 -2.101

18
CNS(=O)(=O)CC(C)=O conformer 2, 8.84 kJ/mol
C -0.464 1.672 1.582
N 0.102 0.347 1.831
S 1.160 -0.303 0.784
O 2.055 -1.110 1.549
O 1.637 0.708 -0.107
C 0.175 -1.418 -0.195
C -0.815 -0.667 -1.074
C -0.343 -0.291 -2.447
O -1.917 -0.397 -0.652
H -1.022 1.659 0.652
H 0.299 2.447 1.538
H -1.160 1.885 2.389
H 0.389 0.150 2.777
H 0.901 -1.975 -0.785
H -0.348 -2.073 0.496
H -1.094 0.313 -2.945
H -0.156 -1.198 -3.023
H 0.600 0.250 -2.368

18
CNS(=O)(=O)CC(C)=O conformer 3, 9.79 kJ/mol
C 1.365 -0.017 -2.054
N 1.019 -0.714 -0.814
S 1.217 0.085 0.598
O 2.306 1.007 0.537
O 1.168 -0.917 1.616
C -0.263 1.071 0.670
C -1.527 0.300 0.319
C -2.031 -0.699 1.316
O -2.085 0.532 -0.729
H 2.388 0.355 -2.050
H 1.225 -0.714 -2.875
H 0.677 0.812 -2.200
H 1.395 -1.647 -0.716
H -0.278 1.453 1.691
H -0.138 1.893 -0.031
H -2.297 -0.182 2.240
H -2.900 -1.210 0.915
H -1.242 -1.407 1.566

18
CNS(=O)(=O)CC(C)=O conformer 4, 12.03 kJ/mol
C 2.527 1.531 0.102
N 1.371 0.804 -0.438
S -0.021 1.044 0.394
O -0.318 2.438 0.336
O -0.026 0.388 1.670
C -1.157 0.143 -0.634
C -0.901 -1.351 -0.477
C -1.913 -2.127 0.304
O 0.104 -1.844 -0.942
H 3.366 1.354 -0.563
H 2.789 1.216 1.112
H 2.298 2.592 0.103
H 1.527 -0.195 -0.539
H -2.142 0.437 -0.277
H -1.009 0.463 -1.662
H -1.969 -1.698 1.306
H -2.898 -2.023 -0.152
H -1.628 -3.172 0.357

## CNS(=O)(=O)CC(F)(F)F

| conformer | shape | relative energy (kJ/mol) |
| --- | --- | --- |
| 1 | C1-N2-S3-O4 139°; N2-S3-C6-C7 71°; S3-C6-C7-F8 -172° | 0.00 |
| 2 | C1-N2-S3-O4 146°; N2-S3-C6-C7 -73°; S3-C6-C7-F8 52° | 2.18 |
| 3 | C1-N2-S3-O4 -15°; N2-S3-C6-C7 -171°; S3-C6-C7-F8 -52° | 5.41 |

16
CNS(=O)(=O)CC(F)(F)F conformer 1, 0.00 kJ/mol
C 1.199 -1.717 -0.673
N -0.051 -1.023 -0.988
S -0.079 0.602 -1.043
O -0.890 0.972 -2.157
O 1.241 1.103 -0.857
C -1.049 1.084 0.377
C -0.407 0.897 1.731
F -1.313 1.143 2.686
F 0.034 -0.352 1.917
F 0.615 1.721 1.929
H 1.946 -1.599 -1.454
H 0.965 -2.770 -0.540
H 1.597 -1.331 0.259
H -0.573 -1.395 -1.768
H -1.978 0.522 0.341
H -1.258 2.144 0.240

16
CNS(=O)(=O)CC(F)(F)F conformer 2, 2.18 kJ/mol
C -0.390 -0.880 -2.183
N -0.772 -0.028 -1.062
S 0.309 0.969 -0.383
O -0.392 2.133 0.044
O 1.466 1.032 -1.213
C 0.861 0.091 1.070
C -0.121 0.016 2.217
F -1.321 -0.429 1.841
F 0.349 -0.838 3.137
F -0.289 1.191 2.813
H -0.144 -0.309 -3.076
H -1.219 -1.550 -2.389
H 0.474 -1.478 -1.906
H -1.691 0.385 -1.081
H 1.753 0.612 1.412
H 1.130 -0.916 0.761

16
CNS(=O)(=O)CC(F)(F)F conformer 3, 5.41 kJ/mol
C -1.859 1.575 0.302
N -1.091 0.941 -0.769
S 0.483 0.596 -0.508
O 0.955 1.300 0.637
O 1.133 0.682 -1.773
C 0.360 -1.129 -0.062
C 1.643 -1.731 0.469
F 2.677 -1.517 -0.338
F 1.483 -3.058 0.581
F 1.955 -1.265 1.675
H -1.487 2.566 0.554
H -1.815 0.953 1.192
H -2.894 1.636 -0.021
H -1.197 1.345 -1.688
H 0.058 -1.668 -0.956
H -0.404 -1.224 0.706

## CNS(=O)(=O)CC1CC1

| conformer | shape | relative energy (kJ/mol) |
| --- | --- | --- |
| 1 | C1-N2-S3-O4 -177°; N2-S3-C6-C7 65°; S3-C6-C7-C8 -158° | 0.00 |
| 2 | C1-N2-S3-O4 -18°; N2-S3-C6-C7 -174°; S3-C6-C7-C8 -149° | 2.62 |
| 3 | C1-N2-S3-O4 -18°; N2-S3-C6-C7 62°; S3-C6-C7-C8 81° | 2.74 |
| 4 | C1-N2-S3-O4 18°; N2-S3-C6-C7 -67°; S3-C6-C7-C8 158° | 2.75 |
| 5 | C1-N2-S3-O4 179°; N2-S3-C6-C7 53°; S3-C6-C7-C8 145° | 2.99 |

## CNS(=O)(=O)CCl

| conformer | shape | relative energy (kJ/mol) |
| --- | --- | --- |
| 1 | C1-N2-S3-O4 177°; N2-S3-C6-Cl7 55° | 0.00 |
| 2 | C1-N2-S3-O4 -144°; N2-S3-C6-Cl7 -60° | 3.74 |
| 3 | C1-N2-S3-O4 148°; N2-S3-C6-Cl7 -61° | 5.87 |
| 4 | C1-N2-S3-O4 8°; N2-S3-C6-Cl7 -61° | 5.91 |
| 5 | C1-N2-S3-O4 -147°; N2-S3-C6-Cl7 -176° | 10.62 |

13
CNS(=O)(=O)CCl conformer 1, 0.00 kJ/mol
C -0.896 0.624 -1.351
N -0.345 1.106 -0.089
S -0.183 0.076 1.150
O 0.425 0.801 2.211
O -1.415 -0.624 1.307
C 0.966 -1.185 0.611
Cl 2.488 -0.489 0.052
H -1.790 0.046 -1.137
H -0.188 0.012 -1.914
H -1.174 1.484 -1.953
H 0.452 1.723 -0.157
H 1.151 -1.828 1.466
H 0.507 -1.745 -0.198

13
CNS(=O)(=O)CCl conformer 2, 3.74 kJ/mol
C 1.478 -1.140 -0.149
N 0.907 0.199 -0.291
S -0.661 0.377 -0.680
O -0.765 1.516 -1.534
O -1.211 -0.890 -1.029
C -1.422 0.898 0.846
Cl -1.227 -0.285 2.137
H 0.868 -1.714 0.540
H 2.473 -1.031 0.273
H 1.535 -1.670 -1.098
H 1.466 0.875 -0.789
H -0.963 1.836 1.142
H -2.479 1.028 0.632

13
CNS(=O)(=O)CCl conformer 3, 5.87 kJ/mol
C -0.050 -0.818 -1.675
N 0.092 0.402 -0.887
S 0.770 0.352 0.582
O 1.433 1.595 0.788
O 1.427 -0.904 0.763
C -0.621 0.266 1.695
Cl -1.680 1.664 1.576
H 0.909 -1.227 -1.987
H -0.573 -1.569 -1.090
H -0.653 -0.583 -2.547
H 0.328 1.251 -1.375
H -0.202 0.208 2.696
H -1.179 -0.636 1.462

13
CNS(=O)(=O)CCl conformer 4, 5.91 kJ/mol
C -1.383 0.603 1.142
N -0.786 -0.441 0.315
S 0.823 -0.556 0.167
O 1.442 0.349 1.082
O 1.157 -1.940 0.119
C 1.161 0.150 -1.435
Cl 0.383 -0.733 -2.743
H -1.218 0.437 2.205
H -0.958 1.564 0.871
H -2.449 0.626 0.933
H -1.221 -1.350 0.332
H 2.240 0.114 -1.561
H 0.809 1.177 -1.427